**Vibrations (calculated, gas phase, harmonic)**

C[C@@]1(OCc2ccc(C#N)nn2)NCCC[C@@]1(C)Br, C13H17BrN4O

Frequencies (harmonic, cm-1): 19, 20, 44, 74, 100, 125, 147, 155, 177, 205, 224, 235, 248, 270, 276, 295, 319, 346, 369, 372, 388, 435, 440, 475, 487, 522, 544, 558, 564, 598, 616, 660, 694, 735, 768, 798, 849, 854, 858, 875, 895, 930, 934, 979, 1005, 1036, 1048, 1058, 1060, 1080, 1106, 1116, 1136, 1150, 1161, 1179, 1189, 1205, 1224, 1236, 1255, 1260, 1266, 1305, 1325, 1360, 1377, 1388, 1394, 1400, 1411, 1417, 1459, 1473, 1479, 1492, 1495, 1499, 1500, 1507, 1511, 1514, 1593, 1623, 2292, 3034, 3035, 3038, 3046, 3050, 3064, 3081, 3087, 3093, 3103, 3129, 3141, 3148, 3154, 3210, 3231, 3548
Zero-point energy: 767 kJ/mol
Entropy at 298.15 K (vibrations below 60 cm^-1 counted as 60): 574.0 J/(mol K)
Rotational constants (GHz): 0.901, 0.124, 0.120

C[C@@]1(Br)CCN(CO)[C@H]1Cl, C6H11BrClNO

Frequencies (harmonic, cm-1): 70, 103, 124, 155, 175, 205, 237, 257, 288, 298, 312, 398, 481, 505, 528, 597, 637, 685, 837, 892, 919, 955, 1010, 1027, 1043, 1066, 1115, 1155, 1175, 1212, 1222, 1242, 1251, 1285, 1325, 1343, 1377, 1404, 1422, 1441, 1460, 1484, 1497, 1497, 1514, 1532, 3044, 3050, 3055, 3065, 3097, 3119, 3140, 3140, 3144, 3161, 3777
Zero-point energy: 452 kJ/mol
Entropy at 298.15 K (vibrations below 60 cm^-1 counted as 60): 436.6 J/(mol K)
Rotational constants (GHz): 1.299, 0.565, 0.470

C[C@@]1(Br)COCN(C(=O)Oc2nnns2)[C@@H]1N, C7H10BrN5O3S

Frequencies (harmonic, cm-1): 24, 41, 60, 77, 105, 128, 167, 215, 228, 238, 244, 274, 276, 303, 315, 328, 357, 385, 431, 468, 506, 531, 581, 597, 625, 662, 686, 723, 742, 762, 800, 826, 863, 912, 934, 959, 980, 988, 1025, 1092, 1099, 1114, 1133, 1140, 1174, 1215, 1244, 1263, 1290, 1301, 1323, 1341, 1370, 1382, 1413, 1425, 1438, 1453, 1487, 1497, 1503, 1507, 1521, 1649, 1786, 3051, 3052, 3075, 3081, 3132, 3135, 3143, 3206, 3512, 3598
Zero-point energy: 517 kJ/mol
Entropy at 298.15 K (vibrations below 60 cm^-1 counted as 60): 534.5 J/(mol K)
Rotational constants (GHz): 0.979, 0.146, 0.139